# Conformers of NC[C@@H]1CN(F)CCO1, calculated (isolated molecules, atoms numbered as in the SMILES, hydrogens last, ±0.1 kcal/mol)

| conformer | shape | ΔE (kcal/mol) |
| --- | --- | --- |
| 1 | H10-N1-C2-C3 63°; N1-C2-C3-C4 59°; C2 on C3 equatorial; F6 on N5 equatorial | 0.00 |
| 2 | H10-N1-C2-C3 -67°; N1-C2-C3-C4 64°; C2 on C3 equatorial; F6 on N5 equatorial | 0.46 |
| 3 | H10-N1-C2-C3 167°; N1-C2-C3-C4 -65°; C2 on C3 equatorial; F6 on N5 equatorial | 0.74 |
| 4 | H10-N1-C2-C3 64°; N1-C2-C3-C4 180°; C2 on C3 equatorial; F6 on N5 axial | 1.01 |
| 5 | H10-N1-C2-C3 -56°; N1-C2-C3-C4 -67°; C2 on C3 equatorial; F6 on N5 equatorial | 1.24 |